Computed proton affinities of O=C(NF)NB(O)O (isolated molecules, 298.15 K, from a machine-learned potential, ±1.9 kJ/mol)

ion formed         atom  proton affinity (kJ/mol)
OB(O)NC(=[OH+])NF  O     829